## Computed reaction enthalpies from bond strengths (gas phase, 298.15 K, bond dissociation enthalpies in kJ/mol, ±2 kJ/mol)

C#CCCCCCSC + ClCl (chlorine) -> CSCCl + C#CCCCCCl; broken C-C in C#CCCCCCSC 341.0, Cl-Cl in ClCl (chlorine) 242.0; formed C-Cl in CSCCl 318.0, C-Cl in C#CCCCCCl 357.3; ΔH 583.0 - 675.3 = -92.3 kJ/mol

C=CCCCCCOC + OO (hydrogen peroxide) -> COO (methyl hydroperoxide) + C=CCCCCCO; broken O-C in C=CCCCCCOC 359.8, O-O in OO (hydrogen peroxide) 209.5; formed O-O in COO (methyl hydroperoxide) 184.3, C-O in C=CCCCCCO 393.2; ΔH 569.3 - 577.5 = -8.2 kJ/mol

CC(=O)CCCCCS + OO (hydrogen peroxide) -> OCCS + CC(=O)CCCO; broken C-C in CC(=O)CCCCCS 374.1, O-O in OO (hydrogen peroxide) 209.5; formed C-O in OCCS 396.9, C-O in CC(=O)CCCO 400.5; ΔH 583.6 - 797.4 = -213.8 kJ/mol